# Computed enthalpies of isomers (isolated molecules, 298.15 K)

## C9H8F3O4P (±0.012 eV)

| isomer | ΔH relative to the lowest isomer listed (eV) |
| --- | --- |
| O=P(O)(O)O/C=C\c1ccc(C(F)(F)F)cc1 | 0.000 |
| O=P(O)(O)O/C=C/c1ccc(C(F)(F)F)cc1 | 0.016 |

## C12H23N5O6S (±0.015 eV)

| isomer | ΔH relative to the lowest isomer listed (eV) |
| --- | --- |
| NN[C@@H]1OCC[C@@H]2[C@@H]1C[C@@H](S(N)(=O)=O)O[C@H]2C(=O)N[C@H]1COCN1 | 0.000 |
| NN[C@@H]1OCC[C@@H]2[C@H]1C[C@@H](S(N)(=O)=O)O[C@@H]2C(=O)N[C@H]1COCN1 | 0.099 |
| NN[C@@H]1OCC[C@@H]2[C@@H]1C[C@H](S(N)(=O)=O)O[C@@H]2C(=O)N[C@@H]1COCN1 | 0.274 |
| NN[C@@H]1OCC[C@@H]2[C@H]1C[C@@H](S(N)(=O)=O)O[C@@H]2C(=O)N[C@@H]1COCN1 | 0.308 |

## C14H18F2N2O2 (±0.04 eV)

| isomer | ΔH relative to the lowest isomer listed (eV) |
| --- | --- |
| C[C@@H](c1cccc(C(=O)N[C@@H]2CCOCN2)c1)C(F)F | 0.000 |
| ON[C@@H]1CC[C@@H]2CC[C@H](C(F)F)[C@H]2c2cc(O)ncc21 | 1.180 |